## Calculated conformers (gas phase, atoms numbered as in the SMILES, hydrogens last, ±0.4 kJ/mol)

### O=C(C[C@H]1[C@@H](Cc2cncc3ccccc23)C[C@H]1Cl)c1ccsn1

{"conformer": "1", "shape": "O1-C2-C3-C4 -25°; C2-C3-C4-C5 180°; C4-C5-C6-C7 174°; C5-C6-C7-C8 -100°; O1-C2-C20-C21 1°", "relative_energy_kj_per_mol": 0.0}
{"conformer": "2", "shape": "O1-C2-C3-C4 -22°; C2-C3-C4-C5 -178°; C4-C5-C6-C7 -73°; C5-C6-C7-C8 109°; O1-C2-C20-C21 2°", "relative_energy_kj_per_mol": 1.5}
{"conformer": "3", "shape": "O1-C2-C3-C4 -3°; C2-C3-C4-C5 -175°; C4-C5-C6-C7 172°; C5-C6-C7-C8 -102°; O1-C2-C20-C21 3°", "relative_energy_kj_per_mol": 1.5}
{"conformer": "4", "shape": "O1-C2-C3-C4 -114°; C2-C3-C4-C5 76°; C4-C5-C6-C7 175°; C5-C6-C7-C8 -101°; O1-C2-C20-C21 8°", "relative_energy_kj_per_mol": 4.2}
{"conformer": "5", "shape": "O1-C2-C3-C4 -13°; C2-C3-C4-C5 -170°; C4-C5-C6-C7 -76°; C5-C6-C7-C8 -12°; O1-C2-C20-C21 0°", "relative_energy_kj_per_mol": 5.4}

### O=C(C[C@H]1[C@@H](S)CC[C@H]1NC(=O)c1nnn[nH]1)c1nn[nH]n1

{"conformer": "1", "shape": "O1-C2-C3-C4 -53°; C2-C3-C4-C5 173°; C4-C5-S6-H27 -174°; C8-C9-N10-C11 -163°; C9-N10-C11-O12 5°", "relative_energy_kj_per_mol": 0.0}
{"conformer": "2", "shape": "O1-C2-C3-C4 12°; C2-C3-C4-C5 63°; C4-C5-S6-H27 170°; C8-C9-N10-C11 -148°; C9-N10-C11-O12 2°", "relative_energy_kj_per_mol": 7.9}
{"conformer": "3", "shape": "O1-C2-C3-C4 -49°; C2-C3-C4-C5 169°; C4-C5-S6-H27 -175°; C8-C9-N10-C11 -158°; C9-N10-C11-O12 3°", "relative_energy_kj_per_mol": 8.7}
{"conformer": "4", "shape": "O1-C2-C3-C4 -66°; C2-C3-C4-C5 -67°; C4-C5-S6-H27 63°; C8-C9-N10-C11 -136°; C9-N10-C11-O12 2°; hydrogen bond N10-H···O1 2.10 Å", "relative_energy_kj_per_mol": 15.0}
{"conformer": "5", "shape": "O1-C2-C3-C4 -53°; C2-C3-C4-C5 -59°; C4-C5-S6-H27 -61°; C8-C9-N10-C11 -138°; C9-N10-C11-O12 1°; hydrogen bond N10-H···O1 2.20 Å", "relative_energy_kj_per_mol": 17.7}

### O=C(C[C@@H]1[C@H](NC(=O)c2nnn[nH]2)CC[C@H]1S)c1nn[nH]n1

{"conformer": "1", "shape": "O1-C2-C3-C4 -53°; C2-C3-C4-C5 -76°; C4-C5-N6-C7 80°; C5-N6-C7-O8 4°; N6-C7-C9-N10 -6°", "relative_energy_kj_per_mol": 0.0}
{"conformer": "2", "shape": "O1-C2-C3-C4 -41°; C2-C3-C4-C5 -62°; C4-C5-N6-C7 120°; C5-N6-C7-O8 1°; N6-C7-C9-N10 -3°", "relative_energy_kj_per_mol": 4.7}
{"conformer": "3", "shape": "O1-C2-C3-C4 -3°; C2-C3-C4-C5 62°; C4-C5-N6-C7 85°; C5-N6-C7-O8 1°; N6-C7-C9-N10 5°", "relative_energy_kj_per_mol": 11.9}
{"conformer": "4", "shape": "O1-C2-C3-C4 30°; C2-C3-C4-C5 -154°; C4-C5-N6-C7 94°; C5-N6-C7-O8 -4°; N6-C7-C9-N10 -2°", "relative_energy_kj_per_mol": 13.8}
{"conformer": "5", "shape": "O1-C2-C3-C4 2°; C2-C3-C4-C5 -178°; C4-C5-N6-C7 70°; C5-N6-C7-O8 -2°; N6-C7-C9-N10 0°", "relative_energy_kj_per_mol": 16.8}

### O=C(C[C@H]1C[C@H](C#COC(=O)[C@@H]2CCCCN2)S1)Oc1nnc[nH]1

{"conformer": "1", "shape": "O1-C2-C3-C4 -124°; C2-C3-C4-C5 -70°; C8-O9-C10-O11 -1°; O9-C10-C12-C13 -78°; O1-C2-O19-C20 11°; C10 on C12 equatorial; hydrogen bond N24-H···O1 2.07 Å", "relative_energy_kj_per_mol": 0.0}
{"conformer": "2", "shape": "O1-C2-C3-C4 144°; C2-C3-C4-C5 -161°; C8-O9-C10-O11 0°; O9-C10-C12-C13 86°; O1-C2-O19-C20 -1°; C10 on C12 equatorial; hydrogen bond N24-H···O1 2.05 Å", "relative_energy_kj_per_mol": 7.2}
{"conformer": "3", "shape": "O1-C2-C3-C4 3°; C2-C3-C4-C5 73°; C8-O9-C10-O11 0°; O9-C10-C12-C13 -61°; O1-C2-O19-C20 0°; hydrogen bond N24-H···O1 2.06 Å", "relative_energy_kj_per_mol": 21.7}
{"conformer": "4", "shape": "O1-C2-C3-C4 -79°; C2-C3-C4-C5 69°; C8-O9-C10-O11 -1°; O9-C10-C12-C13 -82°; O1-C2-O19-C20 168°; C10 on C12 equatorial", "relative_energy_kj_per_mol": 22.0}
{"conformer": "5", "shape": "O1-C2-C3-C4 138°; C2-C3-C4-C5 -161°; C8-O9-C10-O11 -1°; O9-C10-C12-C13 -60°; O1-C2-O19-C20 -1°; hydrogen bond N24-H···O1 2.06 Å", "relative_energy_kj_per_mol": 24.1}

### O=C(C[C@H]1C[C@@H](C#COC(=O)[C@H]2CCCCN2)S1)Oc1nnc[nH]1

{"conformer": "1", "shape": "O1-C2-C3-C4 73°; C2-C3-C4-C5 -60°; C8-O9-C10-O11 -172°; O9-C10-C12-C13 -77°; O1-C2-O19-C20 0°; C10 on C12 equatorial; hydrogen bond N24-H···O1 2.08 Å", "relative_energy_kj_per_mol": 0.0}
{"conformer": "2", "shape": "O1-C2-C3-C4 142°; C2-C3-C4-C5 77°; C8-O9-C10-O11 0°; O9-C10-C12-C13 58°; O1-C2-O19-C20 -2°; hydrogen bond N24-H···O1 2.06 Å", "relative_energy_kj_per_mol": 10.5}
{"conformer": "3", "shape": "O1-C2-C3-C4 1°; C2-C3-C4-C5 69°; C8-O9-C10-O11 2°; O9-C10-C12-C13 77°; O1-C2-O19-C20 0°; hydrogen bond N24-H···O1 2.05 Å", "relative_energy_kj_per_mol": 11.2}
{"conformer": "4", "shape": "O1-C2-C3-C4 110°; C2-C3-C4-C5 -25°; C8-O9-C10-O11 1°; O9-C10-C12-C13 72°; O1-C2-O19-C20 -2°; hydrogen bond N17-H···O11 2.21 Å; hydrogen bond N24-H···O1 2.02 Å", "relative_energy_kj_per_mol": 12.0}
{"conformer": "5", "shape": "O1-C2-C3-C4 4°; C2-C3-C4-C5 70°; C8-O9-C10-O11 1°; O9-C10-C12-C13 52°; O1-C2-O19-C20 0°; hydrogen bond N24-H···O1 2.06 Å", "relative_energy_kj_per_mol": 12.5}

### O=C(C[C@H]1C[C@@H](C#COC(=O)[C@@H]2CCCCN2)S1)Oc1nnc[nH]1

{"conformer": "1", "shape": "O1-C2-C3-C4 -108°; C2-C3-C4-C5 -68°; C8-O9-C10-O11 1°; O9-C10-C12-C13 180°; O1-C2-O19-C20 9°; C10 on C12 equatorial; hydrogen bond N17-H···N22 2.23 Å; hydrogen bond N24-H···O1 2.10 Å", "relative_energy_kj_per_mol": 0.0}
{"conformer": "2", "shape": "O1-C2-C3-C4 3°; C2-C3-C4-C5 69°; C8-O9-C10-O11 0°; O9-C10-C12-C13 -50°; O1-C2-O19-C20 0°; C10 on C12 equatorial; hydrogen bond N24-H···O1 2.06 Å", "relative_energy_kj_per_mol": 16.3}
{"conformer": "3", "shape": "O1-C2-C3-C4 4°; C2-C3-C4-C5 -171°; C8-O9-C10-O11 2°; O9-C10-C12-C13 175°; O1-C2-O19-C20 0°; C10 on C12 equatorial; hydrogen bond N24-H···O1 2.07 Å", "relative_energy_kj_per_mol": 19.0}
{"conformer": "4", "shape": "O1-C2-C3-C4 76°; C2-C3-C4-C5 -62°; C8-O9-C10-O11 0°; O9-C10-C12-C13 164°; O1-C2-O19-C20 -5°; C10 on C12 axial; hydrogen bond N24-H···O1 2.06 Å", "relative_energy_kj_per_mol": 19.7}
{"conformer": "5", "shape": "O1-C2-C3-C4 -112°; C2-C3-C4-C5 -73°; C8-O9-C10-O11 6°; O9-C10-C12-C13 176°; O1-C2-O19-C20 2°; hydrogen bond N24-H···O1 2.04 Å", "relative_energy_kj_per_mol": 26.5}